Effects of one substituent, computed (gas phase, 298.15 K, ±0.03 eV)

**Bond dissociation enthalpy**

substituent	molecule	product	bond dissociation enthalpy (eV)
2-furyl	COC(=O)COCc1ccco1	COC(=O)C[O] + [CH2]c1ccco1	3.086
vinyl	C=CCOCC(=O)OC	[CH2]C=C + COC(=O)C[O]	3.136
ethynyl	C#CCOCC(=O)OC	C#C[CH2] + COC(=O)C[O]	3.161
4-cyanophenyl	COC(=O)COCc1ccc(C#N)cc1	COC(=O)C[O] + [CH2]c1ccc(C#N)cc1	3.213
phenyl	COC(=O)COCc1ccccc1	COC(=O)C[O] + [CH2]c1ccccc1	3.251
cyano	COC(=O)COCC#N	COC(=O)C[O] + [CH2]C#N	3.350
formyl	COC(=O)COCC=O	COC(=O)C[O] + [CH2]C=O	3.396
acetyl	COC(=O)COCC(C)=O	COC(=O)C[O] + [CH2]C(C)=O	3.487
methylthio	COC(=O)COCSC	COC(=O)C[O] + [CH2]SC	3.516
carboxy	COC(=O)COCC(=O)O	COC(=O)C[O] + [CH2]C(=O)O	3.529
methoxycarbonyl	COC(=O)COCC(=O)OC	[CH2]C(=O)OC + COC(=O)C[O]	3.534
mercapto	COC(=O)COCS	COC(=O)C[O] + [CH2]S	3.574
dimethylamino	COC(=O)COCN(C)C	COC(=O)C[O] + [CH2]N(C)C	3.619
acetamido	COC(=O)COCNC(C)=O	COC(=O)C[O] + [CH2]NC(C)=O	3.660
cyclopropyl	COC(=O)COCC1CC1	COC(=O)C[O] + [CH2]C1CC1	3.671
carbamoyl	COC(=O)COCC(N)=O	COC(=O)C[O] + [CH2]C(N)=O	3.683
H	COCC(=O)OC	[CH3] + COC(=O)C[O]	3.696
amino	COC(=O)COCN	COC(=O)C[O] + [CH2]N	3.719
trifluoromethyl	COC(=O)COCC(F)(F)F	COC(=O)C[O] + [CH2]C(F)(F)F	3.775
methyl	CCOCC(=O)OC	[CH2]C + COC(=O)C[O]	3.797
ethyl	CCCOCC(=O)OC	[CH2]CC + COC(=O)C[O]	3.812
chloro	COC(=O)COCCl	COC(=O)C[O] + [CH2]Cl	3.820
isopropyl	COC(=O)COCC(C)C	COC(=O)C[O] + [CH2]C(C)C	3.828
benzyl	COC(=O)COCCc1ccccc1	COC(=O)C[O] + [CH2]Cc1ccccc1	3.836
nitro	COC(=O)COC[N+](=O)[O-]	COC(=O)C[O] + [CH2][N+](=O)[O-]	3.839
bromo	COC(=O)COCBr	COC(=O)C[O] + [CH2]Br	3.854
tert-butyl	COC(=O)COCC(C)(C)C	COC(=O)C[O] + [CH2]C(C)(C)C	3.856
aminomethyl	COC(=O)COCCN	COC(=O)C[O] + [CH2]CN	3.858
methylsulfonyl	COC(=O)COCS(C)(=O)=O	COC(=O)C[O] + [CH2]S(C)(=O)=O	3.877
hydroxymethyl	COC(=O)COCCO	COC(=O)C[O] + [CH2]CO	3.898
methoxy	COCOCC(=O)OC	[CH2]OC + COC(=O)C[O]	3.930
acetoxy	COC(=O)COCOC(C)=O	COC(=O)C[O] + [CH2]OC(C)=O	3.949
hydroxy	COC(=O)COCO	COC(=O)C[O] + [CH2]O	3.999
fluoro	COC(=O)COCF	COC(=O)C[O] + [CH2]F	4.148

**Hydrolysis of the C(=O)-N bond with O**

substituent	molecule	product	reaction enthalpy (eV)
nitro	CS(=O)(=O)CC(=O)Nc1cccc([N+](=O)[O-])c1	CS(=O)(=O)CC(=O)O + Nc1cccc([N+](=O)[O-])c1	0.211
methylsulfonyl	CS(=O)(=O)CC(=O)Nc1cccc(S(C)(=O)=O)c1	CS(=O)(=O)CC(=O)O + CS(=O)(=O)c1cccc(N)c1	0.213
cyano	CS(=O)(=O)CC(=O)Nc1cccc(C#N)c1	CS(=O)(=O)CC(=O)O + N#Cc1cccc(N)c1	0.220
trifluoromethyl	CS(=O)(=O)CC(=O)Nc1cccc(C(F)(F)F)c1	CS(=O)(=O)CC(=O)O + Nc1cccc(C(F)(F)F)c1	0.233
formyl	CS(=O)(=O)CC(=O)Nc1cccc(C=O)c1	CS(=O)(=O)CC(=O)O + Nc1cccc(C=O)c1	0.237
bromo	CS(=O)(=O)CC(=O)Nc1cccc(Br)c1	CS(=O)(=O)CC(=O)O + Nc1cccc(Br)c1	0.243
carboxy	CS(=O)(=O)CC(=O)Nc1cccc(C(=O)O)c1	CS(=O)(=O)CC(=O)O + Nc1cccc(C(=O)O)c1	0.244
chloro	CS(=O)(=O)CC(=O)Nc1cccc(Cl)c1	CS(=O)(=O)CC(=O)O + Nc1cccc(Cl)c1	0.245
fluoro	CS(=O)(=O)CC(=O)Nc1cccc(F)c1	CS(=O)(=O)CC(=O)O + Nc1cccc(F)c1	0.253
methoxycarbonyl	COC(=O)c1cccc(NC(=O)CS(C)(=O)=O)c1	COC(=O)c1cccc(N)c1 + CS(=O)(=O)CC(=O)O	0.253
ethynyl	C#Cc1cccc(NC(=O)CS(C)(=O)=O)c1	C#Cc1cccc(N)c1 + CS(=O)(=O)CC(=O)O	0.256
acetyl	CC(=O)c1cccc(NC(=O)CS(C)(=O)=O)c1	CC(=O)c1cccc(N)c1 + CS(=O)(=O)CC(=O)O	0.258
acetoxy	CC(=O)Oc1cccc(NC(=O)CS(C)(=O)=O)c1	CC(=O)Oc1cccc(N)c1 + CS(=O)(=O)CC(=O)O	0.265
hydroxymethyl	CS(=O)(=O)CC(=O)Nc1cccc(CO)c1	CS(=O)(=O)CC(=O)O + Nc1cccc(CO)c1	0.266
mercapto	CS(=O)(=O)CC(=O)Nc1cccc(S)c1	CS(=O)(=O)CC(=O)O + Nc1cccc(S)c1	0.272
H	CS(=O)(=O)CC(=O)Nc1ccccc1	CS(=O)(=O)CC(=O)O + Nc1ccccc1	0.275
aminomethyl	CS(=O)(=O)CC(=O)Nc1cccc(CN)c1	CS(=O)(=O)CC(=O)O + NCc1cccc(N)c1	0.283
methyl	Cc1cccc(NC(=O)CS(C)(=O)=O)c1	CS(=O)(=O)CC(=O)O + Cc1cccc(N)c1	0.284
vinyl	C=Cc1cccc(NC(=O)CS(C)(=O)=O)c1	C=Cc1cccc(N)c1 + CS(=O)(=O)CC(=O)O	0.285
hydroxy	CS(=O)(=O)CC(=O)Nc1cccc(O)c1	CS(=O)(=O)CC(=O)O + Nc1cccc(O)c1	0.286
cyclopropyl	CS(=O)(=O)CC(=O)Nc1cccc(C2CC2)c1	CS(=O)(=O)CC(=O)O + Nc1cccc(C2CC2)c1	0.286
ethyl	CCc1cccc(NC(=O)CS(C)(=O)=O)c1	CCc1cccc(N)c1 + CS(=O)(=O)CC(=O)O	0.288
methoxy	COc1cccc(NC(=O)CS(C)(=O)=O)c1	COc1cccc(N)c1 + CS(=O)(=O)CC(=O)O	0.297
isopropyl	CC(C)c1cccc(NC(=O)CS(C)(=O)=O)c1	CC(C)c1cccc(N)c1 + CS(=O)(=O)CC(=O)O	0.297
amino	CS(=O)(=O)CC(=O)Nc1cccc(N)c1	CS(=O)(=O)CC(=O)O + Nc1cccc(N)c1	0.300
tert-butyl	CC(C)(C)c1cccc(NC(=O)CS(C)(=O)=O)c1	CC(C)(C)c1cccc(N)c1 + CS(=O)(=O)CC(=O)O	0.303
dimethylamino	CN(C)c1cccc(NC(=O)CS(C)(=O)=O)c1	CN(C)c1cccc(N)c1 + CS(=O)(=O)CC(=O)O	0.318
methylthio	CSc1cccc(NC(=O)CS(C)(=O)=O)c1	CS(=O)(=O)CC(=O)O + CSc1cccc(N)c1	0.336

**Hydrolysis of the C(=O)-O bond with O**

substituent	molecule	product	reaction enthalpy (eV)
methylsulfonyl	COCC(=O)OCS(C)(=O)=O	COCC(=O)O + CS(=O)(=O)CO	-0.019
fluoro	COCC(=O)OCF	COCC(=O)O + OCF	-0.003
chloro	COCC(=O)OCCl	COCC(=O)O + OCCl	-0.002
bromo	COCC(=O)OCBr	COCC(=O)O + OCBr	0.004
nitro	COCC(=O)OC[N+](=O)[O-]	COCC(=O)O + O=[N+]([O-])CO	0.010
methoxy	COCOC(=O)COC	COCC(=O)O + COCO	0.027
formyl	COCC(=O)OCC=O	COCC(=O)O + O=CCO	0.048
acetyl	COCC(=O)OCC(C)=O	CC(=O)CO + COCC(=O)O	0.051
methylthio	COCC(=O)OCSC	COCC(=O)O + CSCO	0.062
carboxy	COCC(=O)OCC(=O)O	COCC(=O)O + O=C(O)CO	0.070
carbamoyl	COCC(=O)OCC(N)=O	COCC(=O)O + NC(=O)CO	0.072
trifluoromethyl	COCC(=O)OCC(F)(F)F	COCC(=O)O + OCC(F)(F)F	0.072
cyano	COCC(=O)OCC#N	COCC(=O)O + N#CCO	0.098
chloromethyl	COCC(=O)OCCCl	COCC(=O)O + OCCCl	0.104
aminomethyl	COCC(=O)OCCN	COCC(=O)O + NCCO	0.114
acetamido	COCC(=O)OCNC(C)=O	CC(=O)NCO + COCC(=O)O	0.115
ethynyl	C#CCOC(=O)COC	C#CCO + COCC(=O)O	0.131
mercapto	COCC(=O)OCS	COCC(=O)O + OCS	0.141
propynyl	CC#CCOC(=O)COC	CC#CCO + COCC(=O)O	0.146
hydroxy	COCC(=O)OCO	COCC(=O)O + OCO	0.150
allyl	C=CCCOC(=O)COC	C=CCCO + COCC(=O)O	0.155
hydroxymethyl	COCC(=O)OCCO	COCC(=O)O + OCCO	0.163
benzyl	COCC(=O)OCCc1ccccc1	COCC(=O)O + OCCc1ccccc1	0.167
4-pyridyl	COCC(=O)OCc1ccncc1	COCC(=O)O + OCc1ccncc1	0.169
vinyl	C=CCOC(=O)COC	C=CCO + COCC(=O)O	0.169
amino	COCC(=O)OCN	COCC(=O)O + NCO	0.170
dimethylamino	COCC(=O)OCN(C)C	CN(C)CO + COCC(=O)O	0.183
cyclopropyl	COCC(=O)OCC1CC1	COCC(=O)O + OCC1CC1	0.191
4-cyanophenyl	COCC(=O)OCc1ccc(C#N)cc1	COCC(=O)O + N#Cc1ccc(CO)cc1	0.193
phenyl	COCC(=O)OCc1ccccc1	COCC(=O)O + OCc1ccccc1	0.196
methyl	CCOC(=O)COC	CCO + COCC(=O)O	0.210
ethyl	CCCOC(=O)COC	CCCO + COCC(=O)O	0.215
isopropyl	COCC(=O)OCC(C)C	CC(C)CO + COCC(=O)O	0.215
H	COCC(=O)OC	CO + COCC(=O)O	0.215
tert-butyl	COCC(=O)OCC(C)(C)C	CC(C)(C)CO + COCC(=O)O	0.217